## Vibrations, computed (isolated molecules, harmonic)

### CN(C)C1(C(=O)c2cc(/N=C\c3nncs3)on2)CCC1, C13H15N5O2S

Vibrational wavenumbers, cm⁻¹: 16, 21, 32, 45, 74, 97, 115, 124, 133, 142, 166, 205, 214, 240, 254, 267, 294, 316, 341, 358, 389, 402, 460, 472, 487, 524, 582, 611, 628, 635, 642, 671, 675, 682, 766, 777, 782, 796, 815, 836, 840, 870, 906, 921, 947, 958, 976, 984, 1004, 1005, 1027, 1059, 1070, 1081, 1104, 1127, 1133, 1165, 1188, 1210, 1217, 1248, 1252, 1256, 1265, 1270, 1279, 1287, 1305, 1324, 1362, 1419, 1445, 1448, 1469, 1471, 1475, 1484, 1488, 1497, 1502, 1508, 1511, 1527, 1612, 1704, 1724, 2967, 2969, 3077, 3080, 3081, 3084, 3087, 3135, 3144, 3150, 3155, 3158, 3162, 3244, 3299
Zero-point energy: 728.5 kJ/mol
Entropy at 298.15 K (vibrations below 60 cm^-1 counted as 60): 598.4 J/(mol K)
Rotational constants (GHz): 0.657, 0.153, 0.139

### CN[C@]12[C@H](CCC[C@@H]1[Si](C)(C)C)C[C@@H]2C(C)C, C15H31NSi

Vibrational wavenumbers, cm⁻¹: 42, 49, 68, 84, 118, 129, 136, 142, 158, 175, 182, 190, 205, 211, 224, 233, 236, 247, 262, 277, 292, 295, 313, 332, 345, 372, 412, 455, 470, 528, 554, 595, 626, 636, 662, 679, 691, 694, 728, 759, 768, 786, 811, 849, 855, 867, 877, 891, 900, 918, 931, 938, 964, 982, 998, 1014, 1029, 1041, 1074, 1088, 1094, 1097, 1142, 1156, 1160, 1165, 1174, 1196, 1199, 1212, 1239, 1248, 1266, 1269, 1280, 1283, 1291, 1297, 1323, 1332, 1350, 1354, 1365, 1372, 1380, 1397, 1400, 1416, 1429, 1457, 1459, 1462, 1464, 1471, 1475, 1480, 1483, 1489, 1494, 1496, 1497, 1501, 1506, 1507, 1510, 1520, 1530, 2992, 2999, 3008, 3010, 3019, 3022, 3023, 3024, 3025, 3025, 3028, 3035, 3052, 3054, 3060, 3063, 3074, 3083, 3092, 3099, 3099, 3102, 3108, 3109, 3111, 3116, 3116, 3120, 3127, 3140, 3509
Zero-point energy: 1145.5 kJ/mol
Entropy at 298.15 K (vibrations below 60 cm^-1 counted as 60): 613.4 J/(mol K)
Rotational constants (GHz): 0.459, 0.403, 0.314

### CC(C)Sc1cc[nH]c1[Si](C)(C)C, C10H19NSSi

Vibrational wavenumbers, cm⁻¹: 38, 44, 58, 90, 101, 112, 161, 173, 181, 189, 190, 206, 218, 226, 245, 265, 283, 314, 340, 379, 412, 439, 524, 542, 640, 644, 658, 679, 686, 701, 708, 743, 765, 777, 861, 865, 868, 869, 906, 912, 937, 970, 1001, 1073, 1087, 1144, 1147, 1191, 1209, 1239, 1275, 1282, 1285, 1291, 1356, 1402, 1408, 1418, 1430, 1455, 1463, 1464, 1466, 1471, 1474, 1482, 1490, 1494, 1504, 1515, 1558, 3020, 3026, 3027, 3027, 3033, 3058, 3100, 3100, 3106, 3108, 3110, 3110, 3117, 3118, 3121, 3125, 3249, 3269, 3667
Zero-point energy: 708.7 kJ/mol
Entropy at 298.15 K (vibrations below 60 cm^-1 counted as 60): 552.2 J/(mol K)
Rotational constants (GHz): 0.811, 0.478, 0.363